**Reaction thermochemistry, computed (gas phase, 298.15 K, ±0.7 kcal/mol)**

reaction: type, heat of reaction (kcal/mol), Gibbs energy of reaction (kcal/mol)
- NS(=O)(=O)c1cc[nH]n1 + ClCl → NS(=O)(=O)c1n[nH]cc1Cl + Cl: chlorination of the aromatic ring, -22.5, -21.7
- NS(=O)(=O)c1cc[nH]n1 + O[N+](=O)[O-] → NS(=O)(=O)c1n[nH]cc1[N+](=O)[O-] + O: nitration of the aromatic ring with nitric acid, -22.9, -20.8